Enthalpies of isomers of C11H11BN4O4S, calculated (isolated molecules, 298.15 K, from a machine-learned potential, ±4 kJ/mol):

isomer: ΔH relative to the lowest isomer listed (kJ/mol)
CC(=O)c1ccc(N(C)C(=O)c2snnc2B(O)O)cn1: 0.0
C=COB(O)c1nccc(S(=O)(=O)Nc2ccccn2)n1: 86.8